## Tautomeric equilibria (calculated, isolated molecules, 298.15 K, ±0.4 kcal/mol)

tautomer A: tautomer B, ΔH (A to B) (kcal/mol), ΔG (A to B) (kcal/mol)
NCCOC(=O)NCN: NCCOC(O)=NCN, 17.0, 18.1
O=C(NCC(F)(F)F)OCF: OC(=NCC(F)(F)F)OCF, 18.8, 18.8